# Calculated reaction thermochemistry (isolated molecules, 298.15 K, ±2 kJ/mol)

reaction: type | heat of reaction (kJ/mol) | ΔG (kJ/mol)
FC(F)C=CP + C (methane) → C=CP + CC(F)F: exchange of groups with methane | 7 | 0
FC(F)C=CP + Br (hydrogen bromide) → FC(F)C(Br)CP: addition of hydrogen bromide to the C=C bond | -70 | -23